# Conformers (calculated, isolated molecules, atoms numbered as in the SMILES, hydrogens last, ±0.004 eV)

## CC(=O)N[C@H]1C[C@H](OC(C)=O)CC[C@@H]1S

conformer	shape	ΔE (eV)
1	C1-C2-N4-C5 -172°; C2-N4-C5-C6 160°; C6-C7-O8-C9 82°; C7-O8-C9-C10 -179°; C13-C14-S15-H32 166°; N4 on C5 axial; O8 on C7 equatorial; S15 on C14 axial	0.000
2	C1-C2-N4-C5 -170°; C2-N4-C5-C6 -67°; C6-C7-O8-C9 158°; C7-O8-C9-C10 -178°; C13-C14-S15-H32 -53°; N4 on C5 equatorial; O8 on C7 axial; S15 on C14 equatorial	0.006
3	C1-C2-N4-C5 176°; C2-N4-C5-C6 83°; C6-C7-O8-C9 81°; C7-O8-C9-C10 -173°; C13-C14-S15-H32 54°; N4 on C5 equatorial; O8 on C7 axial; S15 on C14 equatorial	0.019
4	C1-C2-N4-C5 -179°; C2-N4-C5-C6 160°; C6-C7-O8-C9 156°; C7-O8-C9-C10 -179°; C13-C14-S15-H32 166°; N4 on C5 axial; O8 on C7 equatorial; S15 on C14 axial	0.041
5	C1-C2-N4-C5 -172°; C2-N4-C5-C6 163°; C6-C7-O8-C9 81°; C7-O8-C9-C10 -178°; C13-C14-S15-H32 86°; N4 on C5 axial; O8 on C7 equatorial; S15 on C14 axial	0.047

## CC(=O)N[C@H]1C[C@@H](OC(C)=O)CC[C@H]1S

conformer	shape	ΔE (eV)
1	C1-C2-N4-C5 -174°; C2-N4-C5-C6 81°; C6-C7-O8-C9 -158°; C7-O8-C9-C10 178°; C13-C14-S15-H32 -94°; N4 on C5 equatorial; O8 on C7 equatorial; S15 on C14 axial	0.000
2	C1-C2-N4-C5 -175°; C2-N4-C5-C6 87°; C6-C7-O8-C9 -84°; C7-O8-C9-C10 179°; C13-C14-S15-H32 60°; N4 on C5 equatorial; O8 on C7 equatorial; S15 on C14 axial	0.003
3	C1-C2-N4-C5 -176°; C2-N4-C5-C6 87°; C6-C7-O8-C9 -83°; C7-O8-C9-C10 179°; C13-C14-S15-H32 -96°; N4 on C5 equatorial; O8 on C7 equatorial; S15 on C14 axial	0.034
4	C1-C2-N4-C5 176°; C2-N4-C5-C6 159°; C6-C7-O8-C9 64°; C7-O8-C9-C10 180°; C13-C14-S15-H32 -150°; N4 on C5 equatorial; O8 on C7 equatorial; S15 on C14 axial	0.104

## CC(=O)N[C@H]1C[C@@H](OC(C)=O)CC[C@@H]1S

conformer	shape	ΔE (eV)
1	C1-C2-N4-C5 179°; C2-N4-C5-C6 -64°; C6-C7-O8-C9 -80°; C7-O8-C9-C10 179°; C13-C14-S15-H32 168°; N4 on C5 equatorial; O8 on C7 equatorial; S15 on C14 equatorial	0.000
2	C1-C2-N4-C5 -171°; C2-N4-C5-C6 -68°; C6-C7-O8-C9 -81°; C7-O8-C9-C10 179°; C13-C14-S15-H32 -53°; N4 on C5 equatorial; O8 on C7 equatorial; S15 on C14 equatorial	0.008
3	C1-C2-N4-C5 177°; C2-N4-C5-C6 134°; C6-C7-O8-C9 -158°; C7-O8-C9-C10 -180°; C13-C14-S15-H32 -85°; N4 on C5 equatorial; O8 on C7 equatorial; S15 on C14 equatorial	0.008
4	C1-C2-N4-C5 174°; C2-N4-C5-C6 78°; C6-C7-O8-C9 -158°; C7-O8-C9-C10 -180°; C13-C14-S15-H32 56°; N4 on C5 equatorial; O8 on C7 equatorial; S15 on C14 equatorial	0.012
5	C1-C2-N4-C5 173°; C2-N4-C5-C6 79°; C6-C7-O8-C9 -86°; C7-O8-C9-C10 178°; C13-C14-S15-H32 58°; N4 on C5 equatorial; O8 on C7 equatorial; S15 on C14 equatorial	0.053

## C#Cc1c(NS(=O)(=O)c2coc(OC)c2)ncnc1C(=O)O

conformer	shape	ΔE (eV)
1	C3-C4-N5-S6 178°; C4-N5-S6-O7 -50°; N5-S6-C9-C10 -104°; O11-C12-O13-C14 180°; N18-C19-C20-O21 -179°; hydrogen bond O22-H···N18 1.95 Å	0.000
2	C3-C4-N5-S6 177°; C4-N5-S6-O7 -48°; N5-S6-C9-C10 -103°; O11-C12-O13-C14 -179°; N18-C19-C20-O21 -180°; hydrogen bond O22-H···N18 1.95 Å	0.000
3	C3-C4-N5-S6 176°; C4-N5-S6-O7 -178°; N5-S6-C9-C10 -101°; O11-C12-O13-C14 -40°; N18-C19-C20-O21 -179°; hydrogen bond O22-H···N18 1.95 Å	0.068
4	C3-C4-N5-S6 65°; C4-N5-S6-O7 132°; N5-S6-C9-C10 127°; O11-C12-O13-C14 180°; N18-C19-C20-O21 179°; hydrogen bond O22-H···N18 1.94 Å	0.251
5	C3-C4-N5-S6 -57°; C4-N5-S6-O7 -136°; N5-S6-C9-C10 -89°; O11-C12-O13-C14 178°; N18-C19-C20-O21 -167°; hydrogen bond O22-H···N18 1.96 Å	0.268

## C[C@H](C=O)CCBr

conformer	shape	ΔE (eV)
1	C1-C2-C3-O4 -119°; C1-C2-C5-C6 -169°; C2-C5-C6-Br7 65°	0.000
2	C1-C2-C3-O4 -1°; C1-C2-C5-C6 -62°; C2-C5-C6-Br7 -62°	0.036
3	C1-C2-C3-O4 -119°; C1-C2-C5-C6 -170°; C2-C5-C6-Br7 176°	0.049
4	C1-C2-C3-O4 138°; C1-C2-C5-C6 -168°; C2-C5-C6-Br7 70°	0.077
5	C1-C2-C3-O4 -3°; C1-C2-C5-C6 58°; C2-C5-C6-Br7 177°	0.080

## C=CC(=O)OCNC(C)=O

conformer	shape	ΔE (eV)
1	C1-C2-C3-O4 -1°; C2-C3-O5-C6 -178°; C3-O5-C6-N7 -68°; O5-C6-N7-C8 -92°; C6-N7-C8-C9 174°	0.000
2	C1-C2-C3-O4 177°; C2-C3-O5-C6 -180°; C3-O5-C6-N7 -69°; O5-C6-N7-C8 -90°; C6-N7-C8-C9 177°	0.013
3	C1-C2-C3-O4 -1°; C2-C3-O5-C6 179°; C3-O5-C6-N7 178°; O5-C6-N7-C8 87°; C6-N7-C8-C9 -174°	0.124
4	C1-C2-C3-O4 -178°; C2-C3-O5-C6 -178°; C3-O5-C6-N7 -178°; O5-C6-N7-C8 -86°; C6-N7-C8-C9 175°	0.144
5	C1-C2-C3-O4 0°; C2-C3-O5-C6 180°; C3-O5-C6-N7 -179°; O5-C6-N7-C8 -77°; C6-N7-C8-C9 -13°	0.162